**Reaction enthalpies from bond strengths, computed (isolated molecules, 298.15 K, bond dissociation enthalpies in kcal/mol, ±0.5 kcal/mol)**

C=CC=CC(=O)OC(C)=O + C (methane) -> COC(C)=O (methyl acetate) + C=CC=CC=O; broken O-C in C=CC=CC(=O)OC(C)=O 88.8, C-H in C (methane) 104.7; formed O-C in COC(C)=O (methyl acetate) 87.2, C-H in C=CC=CC=O 90.4; ΔH 193.5 - 177.6 = 15.9 kcal/mol